Conformers (calculated, gas phase, atoms numbered as in the SMILES, hydrogens last, ±0.1 kcal/mol):

OC/C=C/C=C/C=C/c1ccc(C(F)(F)F)cc1

conformer  shape                                                                                          energy above the lowest (kcal/mol)
1          H19-O1-C2-C3 -54°; O1-C2-C3-C4 120°; C3-C4-C5-C6 180°; C5-C6-C7-C8 178°; C7-C8-C9-C10 172°     0.00
2          H19-O1-C2-C3 179°; O1-C2-C3-C4 0°; C3-C4-C5-C6 -180°; C5-C6-C7-C8 179°; C7-C8-C9-C10 177°      0.58
3          H19-O1-C2-C3 171°; O1-C2-C3-C4 126°; C3-C4-C5-C6 -179°; C5-C6-C7-C8 -178°; C7-C8-C9-C10 -174°  1.14
4          H19-O1-C2-C3 66°; O1-C2-C3-C4 116°; C3-C4-C5-C6 -180°; C5-C6-C7-C8 180°; C7-C8-C9-C10 176°     1.40
5          H19-O1-C2-C3 55°; O1-C2-C3-C4 -124°; C3-C4-C5-C6 20°; C5-C6-C7-C8 178°; C7-C8-C9-C10 -11°      3.02

OC/C=C/C=C/C=C\c1ccc(C(F)(F)F)cc1

conformer  shape                                                                                        energy above the lowest (kcal/mol)
1          H19-O1-C2-C3 -56°; O1-C2-C3-C4 120°; C3-C4-C5-C6 179°; C5-C6-C7-C8 -178°; C7-C8-C9-C10 40°   0.00
2          H19-O1-C2-C3 -65°; O1-C2-C3-C4 -5°; C3-C4-C5-C6 -180°; C5-C6-C7-C8 177°; C7-C8-C9-C10 142°   0.35
3          H19-O1-C2-C3 171°; O1-C2-C3-C4 126°; C3-C4-C5-C6 -179°; C5-C6-C7-C8 177°; C7-C8-C9-C10 141°  1.11
4          H19-O1-C2-C3 -54°; O1-C2-C3-C4 122°; C3-C4-C5-C6 180°; C5-C6-C7-C8 37°; C7-C8-C9-C10 43°     3.89
5          H19-O1-C2-C3 -65°; O1-C2-C3-C4 -7°; C3-C4-C5-C6 177°; C5-C6-C7-C8 37°; C7-C8-C9-C10 43°      4.08

OC/C=C/C=C\C=C\c1ccc(C(F)(F)F)cc1

conformer  shape                                                                                        energy above the lowest (kcal/mol)
1          H19-O1-C2-C3 56°; O1-C2-C3-C4 -121°; C3-C4-C5-C6 -179°; C5-C6-C7-C8 178°; C7-C8-C9-C10 -8°   0.00
2          H19-O1-C2-C3 66°; O1-C2-C3-C4 6°; C3-C4-C5-C6 -179°; C5-C6-C7-C8 -179°; C7-C8-C9-C10 10°     0.23
3          H19-O1-C2-C3 171°; O1-C2-C3-C4 126°; C3-C4-C5-C6 -179°; C5-C6-C7-C8 179°; C7-C8-C9-C10 171°  1.15
4          H19-O1-C2-C3 -62°; O1-C2-C3-C4 116°; C3-C4-C5-C6 41°; C5-C6-C7-C8 -175°; C7-C8-C9-C10 -10°   2.87
5          H19-O1-C2-C3 -55°; O1-C2-C3-C4 122°; C3-C4-C5-C6 -40°; C5-C6-C7-C8 175°; C7-C8-C9-C10 -174°  2.97